Calculated bond dissociation enthalpy by substituent (isolated molecules, 298.15 K, ±3 kJ/mol)

| substituent | molecule | product | bond dissociation enthalpy (kJ/mol) |
| --- | --- | --- | --- |
| benzyl | O=P(O)(O)c1cccc(CCc2ccccc2)c1 | O=P(O)(O)c1cc[c]c(CCc2ccccc2)c1 + [H] | 470.7 |
| H | Cc1cccc(P(=O)(O)O)c1 | Cc1[c]ccc(P(=O)(O)O)c1 + [H] | 471.0 |
| carboxy | O=C(O)Cc1cccc(P(=O)(O)O)c1 | O=C(O)Cc1[c]ccc(P(=O)(O)O)c1 + [H] | 472.7 |
| methoxy | COCc1cccc(P(=O)(O)O)c1 | COCc1[c]ccc(P(=O)(O)O)c1 + [H] | 473.2 |
| methoxycarbonyl | COC(=O)Cc1cccc(P(=O)(O)O)c1 | COC(=O)Cc1[c]ccc(P(=O)(O)O)c1 + [H] | 474.0 |
| acetyl | CC(=O)Cc1cccc(P(=O)(O)O)c1 | CC(=O)Cc1[c]ccc(P(=O)(O)O)c1 + [H] | 474.9 |
| hydroxy | O=P(O)(O)c1cccc(CO)c1 | O=P(O)(O)c1cc[c]c(CO)c1 + [H] | 475.0 |
| acetoxy | CC(=O)OCc1cccc(P(=O)(O)O)c1 | CC(=O)OCc1[c]ccc(P(=O)(O)O)c1 + [H] | 476.8 |